Effects of one substituent (computed, gas phase, 298.15 K, ±0.6 kcal/mol)

Bond dissociation enthalpy:

substituent: molecule; product; bond dissociation enthalpy (kcal/mol)
H: FC(F)(F)Oc1ccncn1; FC(F)(F)Oc1[c]cncn1 + [H]; 116.4
tert-butyl: CC(C)(C)c1nccc(OC(F)(F)F)n1; CC(C)(C)c1nc[c]c(OC(F)(F)F)n1 + [H]; 116.7
benzyl: FC(F)(F)Oc1ccnc(Cc2ccccc2)n1; FC(F)(F)Oc1[c]cnc(Cc2ccccc2)n1 + [H]; 116.7
isopropenyl: C=C(C)c1nccc(OC(F)(F)F)n1; C=C(C)c1nc[c]c(OC(F)(F)F)n1 + [H]; 116.8
dimethylamino: CN(C)c1nccc(OC(F)(F)F)n1; CN(C)c1nc[c]c(OC(F)(F)F)n1 + [H]; 117.9
amino: Nc1nccc(OC(F)(F)F)n1; Nc1nc[c]c(OC(F)(F)F)n1 + [H]; 118.0

2-thienyl: O=[N+]([O-])CCC(Cl)c1cccs1; O=[N+]([O-])CC[CH]c1cccs1 + [Cl]; 68.8
vinyl: C=CC(Cl)CC[N+](=O)[O-]; C=C[CH]CC[N+](=O)[O-] + [Cl]; 71.1
nitro: O=[N+]([O-])CCC(Cl)[N+](=O)[O-]; O=[N+]([O-])[CH]CC[N+](=O)[O-] + [Cl]; 75.2
trifluoromethoxy: O=[N+]([O-])CCC(Cl)OC(F)(F)F; O=[N+]([O-])CC[CH]OC(F)(F)F + [Cl]; 82.6
phenoxy: O=[N+]([O-])CCC(Cl)Oc1ccccc1; O=[N+]([O-])CC[CH]Oc1ccccc1 + [Cl]; 82.7
cyclopropyl: O=[N+]([O-])CCC(Cl)C1CC1; O=[N+]([O-])CC[CH]C1CC1 + [Cl]; 83.6
H: O=[N+]([O-])CCCCl; [CH2]CC[N+](=O)[O-] + [Cl]; 84.9
methyl: CC(Cl)CC[N+](=O)[O-]; C[CH]CC[N+](=O)[O-] + [Cl]; 85.5

Hydrolysis of the C(=O)-O bond with O:

substituent: molecule; product; reaction enthalpy (kcal/mol)
fluoro: CS(=O)(=O)CC(=O)OCF; CS(=O)(=O)CC(=O)O + OCF; -0.1
chloro: CS(=O)(=O)CC(=O)OCCl; CS(=O)(=O)CC(=O)O + OCCl; 0.9
formyl: CS(=O)(=O)CC(=O)OCC=O; CS(=O)(=O)CC(=O)O + O=CCO; 1.6
trifluoromethyl: CS(=O)(=O)CC(=O)OCC(F)(F)F; CS(=O)(=O)CC(=O)O + OCC(F)(F)F; 1.7
acetyl: CC(=O)COC(=O)CS(C)(=O)=O; CC(=O)CO + CS(=O)(=O)CC(=O)O; 1.8
methylsulfonyl: CS(=O)(=O)COC(=O)CS(C)(=O)=O; CS(=O)(=O)CC(=O)O + CS(=O)(=O)CO; 2.7
aminomethyl: CS(=O)(=O)CC(=O)OCCN; CS(=O)(=O)CC(=O)O + NCCO; 5.2
vinyl: C=CCOC(=O)CS(C)(=O)=O; C=CCO + CS(=O)(=O)CC(=O)O; 5.5
phenyl: CS(=O)(=O)CC(=O)OCc1ccccc1; CS(=O)(=O)CC(=O)O + OCc1ccccc1; 5.9
acetamido: CC(=O)NCOC(=O)CS(C)(=O)=O; CC(=O)NCO + CS(=O)(=O)CC(=O)O; 6.1
methyl: CCOC(=O)CS(C)(=O)=O; CCO + CS(=O)(=O)CC(=O)O; 6.1
isopropyl: CC(C)COC(=O)CS(C)(=O)=O; CC(C)CO + CS(=O)(=O)CC(=O)O; 6.9